**Computed reaction thermochemistry (isolated molecules, 298.15 K, machine-learned potential, ±2 kJ/mol)**

| reaction | type | ΔH (kJ/mol) | Gibbs energy of reaction (kJ/mol) | log10 K |
| --- | --- | --- | --- | --- |
| C#CC=CC=O + C#N = C#CC=CC(O)C#N | addition of hydrogen cyanide to the carbonyl group | -39 | 6 | -1.0 |
| COC(C)(O)C(C)C = COC(C)=C(C)C + O | loss of water | 72 | 17 | -3.0 |